Geometry (calculated, isolated molecules, Å, at the energy minimum):

32
C10H18O2S2
H 1.1557 -2.2597 -1.2092
H -1.9528 2.1533 2.6465
H -2.2664 2.6255 0.2730
C -0.0339 -2.3211 1.9299
H 0.8566 -2.2696 2.5581
S -0.4071 0.3879 2.6602
H -1.3986 -0.9623 1.0157
O 2.6000 -0.0517 -1.7846
H -0.8341 -2.7549 2.5254
H -2.5905 0.7552 1.7949
O 0.4244 -0.0511 -2.9851
H -0.5858 2.8026 0.7432
C -0.9635 1.1564 -0.5840
H 1.1815 -3.6662 0.7094
C 0.2543 -3.1030 0.6237
C 1.5650 2.2221 -2.4501
H -0.5370 -3.8187 0.4101
H 2.0815 2.1871 -3.4067
H -1.6687 0.3343 -0.7164
C 0.3622 -2.0423 -0.4996
C -1.7110 1.3927 1.9044
H 1.0524 1.3321 0.1363
C -0.3857 -0.9258 1.4270
C -1.3773 2.0671 0.5784
H 2.1931 2.6944 -1.7004
H 0.6149 2.7357 -2.5598
C 0.5993 -0.7426 0.2748
C 0.4603 0.6100 -0.4334
H 1.6093 -0.7824 0.6911
S 1.3050 0.5269 -2.0089
H -0.5703 -1.9737 -1.0627
H -1.0326 1.7418 -1.5013

Structure: CS(=O)(=O)[C@H]1CCCS[C@@H]2CCC[C@H]21

32
C10H18O2S2
C 2.5177 -1.5541 0.3690
O -1.7218 -0.1308 2.6230
H -0.5654 1.4354 -3.0794
C -3.3785 0.9011 0.9456
H 0.7649 1.2632 -1.9709
H 0.7927 -0.4933 -3.6819
C 0.7104 0.1420 0.4804
S -1.7103 0.8033 1.5332
H 2.0649 -2.5354 0.5323
H 2.2065 -0.0202 -1.1100
C 2.5644 -0.7982 1.6905
H 0.5110 -1.2555 2.1278
C 1.5959 -0.6970 -0.5137
C -0.1769 0.8063 -2.2751
C 0.0854 -0.5739 -2.8570
H -1.1147 -0.9392 0.1083
H 3.4874 -1.7098 -0.0991
H -3.7014 -0.0849 0.6218
H -3.9534 1.2132 1.8146
H 2.9406 -1.4026 2.5137
H -2.1406 0.5054 -1.4735
C -0.7868 0.0996 0.1576
H -0.8370 -1.0031 -3.2497
H 0.9542 0.3597 2.6507
S 0.7178 -1.7839 -1.6567
C -1.1721 0.8662 -1.1212
O -1.2400 2.1444 1.7510
C 1.1112 -0.3815 1.8707
H 1.0300 1.1851 0.4048
H -3.4644 1.6348 0.1516
H -1.2946 1.9198 -0.8583
H 3.2031 0.0838 1.5997

Structure: CS(=O)(=O)[C@H]1CCCS[C@@H]2CCC[C@@H]21

31
C12H14F3NO
C 0.8981 3.3977 1.7714
F 0.3388 3.0790 2.9514
H -0.9784 -0.2411 1.3529
H -0.9074 -3.3340 -1.5284
N -1.9618 1.0158 -0.0302
H 1.0143 1.0147 1.6093
H -3.2917 0.0581 -1.2769
H 1.9230 1.2539 -0.6398
C -1.0512 0.8191 1.0882
C -1.3568 -0.7098 -1.7389
H -2.6325 -1.0043 -0.0312
H 0.2957 1.2937 -1.3175
C -0.0834 -2.7686 -1.1114
H -1.4141 1.3476 1.9696
C 0.9133 0.8572 -0.5351
H -1.0680 0.1187 -2.3867
C 2.0282 -1.3293 -0.0807
C 1.0053 -3.4418 -0.5722
H 1.0235 -4.5225 -0.5654
F 0.7781 4.7027 1.6009
C -0.1416 -1.3733 -1.1410
H 2.8596 -0.7589 0.3153
O 0.3283 2.7770 0.7434
H 2.9325 -3.2255 0.3556
C -2.3833 -0.1910 -0.7282
H -2.7712 1.5338 0.2689
F 2.2043 3.1134 1.8936
H -1.8613 -1.4455 -2.3676
C 0.3537 1.3251 0.7977
C 0.9335 -0.6447 -0.6107
C 2.0724 -2.7171 -0.0563

Structure: FC(F)(F)O[C@H]1CNCCc2ccccc2C1